## Conformers of CC(=O)OCCCl (calculated, gas phase, atoms numbered as in the SMILES, hydrogens last, ±0.4 kJ/mol)

conformer	shape	relative energy (kJ/mol)
1	C1-C2-O4-C5 180°; C2-O4-C5-C6 -79°; O4-C5-C6-Cl7 -62°	0.00
2	C1-C2-O4-C5 -179°; C2-O4-C5-C6 -82°; O4-C5-C6-Cl7 -175°	0.15
3	C1-C2-O4-C5 179°; C2-O4-C5-C6 -178°; O4-C5-C6-Cl7 68°	1.73
4	C1-C2-O4-C5 180°; C2-O4-C5-C6 179°; O4-C5-C6-Cl7 -180°	1.94
5	C1-C2-O4-C5 -1°; C2-O4-C5-C6 -179°; O4-C5-C6-Cl7 -180°	30.60